**Enthalpies of isomers, calculated (isolated molecules, 298.15 K)**

**C12H14ClN7O (±1.3 kJ/mol)**

isomer: enthalpy above the lowest of these (kJ/mol)
N#Cn1nc(Cl)nc1/C(=C/CCO)[C@H](N)c1cc(N)c[nH]1: 0.0
N#Cn1nc(Cl)nc1/C(=C\CCO)[C@H](N)c1cc(N)c[nH]1: 2.7

**C10H18O2Si (±2 kJ/mol)**

C=CCC(=O)O[C@H](C=C)[Si](C)(C)C: 0.0
CC#C[C@H](C[Si](C)(C)C)OC(C)=O: 12.5
C=C(CO/C=C/C(C)=O)[Si](C)(C)C: 34.8
C[Si](C)(C)C(=O)/C=C/[C@H](O)C1CC1: 81.9
C=C(CO/C=C/[C@H]1CO1)[Si](C)(C)C: 169.6

**C6H8F2O (±0.8 kJ/mol)**

O=C[C@H]1CC[C@@H]1C(F)F: 0.0
O=C[C@H]1CC[C@H]1C(F)F: 6.2

**C7H13NS (±0.8 kJ/mol)**

NC[C@H]1C=CCC[C@@H]1S: 0.0
NC[C@H]1C=CCC[C@H]1S: 1.0